## Reaction enthalpies from bond strengths, calculated (gas phase, 298.15 K, bond dissociation enthalpies in kcal/mol, ±0.6 kcal/mol)

NC(=O)C1CC([N+](=O)[O-])C(=O)O1 + CCl (chloromethane) → CNC(=O)C1CC([N+](=O)[O-])C(=O)O1 + Cl (hydrogen chloride): ΔH -2.5 kcal/mol
  broken: N-H in NC(=O)C1CC([N+](=O)[O-])C(=O)O1 115.8, C-Cl in CCl (chloromethane) 83.6
  formed: N-C in CNC(=O)C1CC([N+](=O)[O-])C(=O)O1 98.9, H-Cl in Cl (hydrogen chloride) 103.0